# Conformers (computed, gas phase, atoms numbered as in the SMILES, hydrogens last, ±0.4 kJ/mol)

## N[C@H](O)/C=C/C1CCC1

conformer: shape | energy above the lowest (kJ/mol)
- 1: H10-N1-C2-O3 61°; N1-C2-O3-H13 -174°; N1-C2-C4-C5 -128°; C4-C5-C6-C7 -127° | 0.00
- 2: H10-N1-C2-O3 -66°; N1-C2-O3-H13 67°; N1-C2-C4-C5 -18°; C4-C5-C6-C7 129° | 1.35
- 3: H10-N1-C2-O3 -55°; N1-C2-O3-H13 175°; N1-C2-C4-C5 115°; C4-C5-C6-C7 -132° | 3.78
- 4: H10-N1-C2-O3 61°; N1-C2-O3-H13 -174°; N1-C2-C4-C5 -127°; C4-C5-C6-C7 -51° | 7.95

## CO[C@](O)(CB(O)O)S(C)(=O)=O

- 1: C1-O2-C3-O4 67°; O2-C3-O4-H16 179°; O2-C3-C5-B6 -34°; C3-C5-B6-O7 -52°; C5-B6-O7-H19 3°; hydrogen bond O7-H···O12 1.81 Å | 0.00
- 2: C1-O2-C3-O4 -55°; O2-C3-O4-H16 84°; O2-C3-C5-B6 61°; C3-C5-B6-O7 35°; C5-B6-O7-H19 -3°; hydrogen bond O4-H···O12 2.07 Å; hydrogen bond O7-H···O4 2.03 Å | 7.75
- 3: C1-O2-C3-O4 66°; O2-C3-O4-H16 -164°; O2-C3-C5-B6 -178°; C3-C5-B6-O7 -54°; C5-B6-O7-H19 173°; hydrogen bond O4-H···O7 1.91 Å | 17.77
- 4: C1-O2-C3-O4 72°; O2-C3-O4-H16 55°; O2-C3-C5-B6 -61°; C3-C5-B6-O7 -111°; C5-B6-O7-H19 177° | 28.72